Conformers (computed, isolated molecules, atoms numbered as in the SMILES, hydrogens last, from a machine-learned potential, ±0.004 eV)

**CC(=O)OCOC(=O)CC1CC1**

| conformer | shape | ΔE (eV) |
| --- | --- | --- |
| 1 | C1-C2-O4-C5 -178°; C2-O4-C5-O6 82°; O4-C5-O6-C7 84°; C5-O6-C7-O8 2°; O6-C7-C9-C10 175° | 0.000 |
| 2 | C1-C2-O4-C5 -177°; C2-O4-C5-O6 83°; O4-C5-O6-C7 84°; C5-O6-C7-O8 0°; O6-C7-C9-C10 -91° | 0.012 |
| 3 | C1-C2-O4-C5 -178°; C2-O4-C5-O6 179°; O4-C5-O6-C7 -80°; C5-O6-C7-O8 -3°; O6-C7-C9-C10 174° | 0.035 |
| 4 | C1-C2-O4-C5 178°; C2-O4-C5-O6 -80°; O4-C5-O6-C7 173°; C5-O6-C7-O8 4°; O6-C7-C9-C10 -170° | 0.035 |
| 5 | C1-C2-O4-C5 178°; C2-O4-C5-O6 -81°; O4-C5-O6-C7 -179°; C5-O6-C7-O8 1°; O6-C7-C9-C10 174° | 0.036 |

**CC(=O)OCOC(=O)CCN**

| conformer | shape | ΔE (eV) |
| --- | --- | --- |
| 1 | C1-C2-O4-C5 -178°; C2-O4-C5-O6 71°; O4-C5-O6-C7 75°; C5-O6-C7-O8 7°; O6-C7-C9-C10 19° | 0.000 |
| 2 | C1-C2-O4-C5 -178°; C2-O4-C5-O6 83°; O4-C5-O6-C7 82°; C5-O6-C7-O8 2°; O6-C7-C9-C10 175° | 0.003 |
| 3 | C1-C2-O4-C5 178°; C2-O4-C5-O6 -178°; O4-C5-O6-C7 81°; C5-O6-C7-O8 2°; O6-C7-C9-C10 180° | 0.012 |
| 4 | C1-C2-O4-C5 177°; C2-O4-C5-O6 -82°; O4-C5-O6-C7 -175°; C5-O6-C7-O8 2°; O6-C7-C9-C10 -177° | 0.018 |
| 5 | C1-C2-O4-C5 179°; C2-O4-C5-O6 -75°; O4-C5-O6-C7 168°; C5-O6-C7-O8 8°; O6-C7-C9-C10 40° | 0.026 |

**CC(=O)OCOC(=O)CCO**

| conformer | shape | ΔE (eV) |
| --- | --- | --- |
| 1 | C1-C2-O4-C5 178°; C2-O4-C5-O6 -82°; O4-C5-O6-C7 -82°; C5-O6-C7-O8 -1°; O6-C7-C9-C10 -173°; hydrogen bond O11-H···O8 2.18 Å | 0.000 |
| 2 | C1-C2-O4-C5 179°; C2-O4-C5-O6 -72°; O4-C5-O6-C7 127°; C5-O6-C7-O8 13°; O6-C7-C9-C10 113°; hydrogen bond O11-H···O3 2.01 Å | 0.018 |
| 3 | C1-C2-O4-C5 179°; C2-O4-C5-O6 -80°; O4-C5-O6-C7 173°; C5-O6-C7-O8 2°; O6-C7-C9-C10 171°; hydrogen bond O11-H···O8 2.16 Å | 0.030 |
| 4 | C1-C2-O4-C5 -178°; C2-O4-C5-O6 179°; O4-C5-O6-C7 -81°; C5-O6-C7-O8 -3°; O6-C7-C9-C10 170°; hydrogen bond O11-H···O8 2.17 Å | 0.038 |
| 5 | C1-C2-O4-C5 -176°; C2-O4-C5-O6 177°; O4-C5-O6-C7 -79°; C5-O6-C7-O8 -1°; O6-C7-C9-C10 -174°; hydrogen bond O11-H···O8 2.18 Å | 0.039 |

**CC(=O)OCOC(=O)CO**

| conformer | shape | ΔE (eV) |
| --- | --- | --- |
| 1 | C1-C2-O4-C5 -178°; C2-O4-C5-O6 82°; O4-C5-O6-C7 84°; C5-O6-C7-O8 3°; O6-C7-C9-O10 -178°; hydrogen bond O10-H···O8 2.10 Å | 0.000 |
| 2 | C1-C2-O4-C5 178°; C2-O4-C5-O6 -80°; O4-C5-O6-C7 177°; C5-O6-C7-O8 3°; O6-C7-C9-O10 -176°; hydrogen bond O10-H···O8 2.10 Å | 0.034 |
| 3 | C1-C2-O4-C5 178°; C2-O4-C5-O6 -178°; O4-C5-O6-C7 81°; C5-O6-C7-O8 3°; O6-C7-C9-O10 -177°; hydrogen bond O10-H···O8 2.11 Å | 0.043 |
| 4 | C1-C2-O4-C5 180°; C2-O4-C5-O6 -180°; O4-C5-O6-C7 178°; C5-O6-C7-O8 0°; O6-C7-C9-O10 179°; hydrogen bond O10-H···O8 2.10 Å | 0.113 |